Calculated proton affinities (gas phase, 298.15 K, from a machine-learned potential, ±0.5 kcal/mol):

CC(=O)Oc1cccc(N)c1N(C)C

ion formed: atom; proton affinity (kcal/mol)
CC(=O)Oc1cccc(N)c1[NH+](C)C: N; 230.3
CC(=O)Oc1cccc([NH3+])c1N(C)C: N; 220.9

FC(F)(F)c1ccc2nocc2c1

FC(F)(F)c1ccc2[nH+]occ2c1: N; 204.8

C=CC1CCN(S)CC1

C=CC1CC[NH+](S)CC1: N; 216.8
C=CC1CCN([SH2+])CC1: S; 192.7

CCC1CC1CO

CCC1CC1C[OH2+]: O; 192.7